Conformers, computed (gas phase, atoms numbered as in the SMILES, hydrogens last, ±0.1 kcal/mol):

CC(=O)C/C=C/C=C/C=C\C(N)=O

conformer: shape | energy above the lowest (kcal/mol)
1: C1-C2-C4-C5 -84°; C2-C4-C5-C6 114°; C5-C6-C7-C8 -179°; C7-C8-C9-C10 -180°; C9-C10-C11-N12 178° | 0.00
2: C1-C2-C4-C5 164°; C2-C4-C5-C6 -130°; C5-C6-C7-C8 -180°; C7-C8-C9-C10 180°; C9-C10-C11-N12 177° | 0.13
3: C1-C2-C4-C5 -79°; C2-C4-C5-C6 -14°; C5-C6-C7-C8 -179°; C7-C8-C9-C10 -179°; C9-C10-C11-N12 -176° | 1.37
4: C1-C2-C4-C5 86°; C2-C4-C5-C6 -113°; C5-C6-C7-C8 180°; C7-C8-C9-C10 -177°; C9-C10-C11-N12 39° | 2.47

CC(=O)C/C=C/C=C\C=C/C(N)=O

1: C1-C2-C4-C5 161°; C2-C4-C5-C6 -100°; C5-C6-C7-C8 -149°; C7-C8-C9-C10 42°; C9-C10-C11-N12 52°; hydrogen bond N12-H···O3 2.17 Å | 0.00
2: C1-C2-C4-C5 -81°; C2-C4-C5-C6 115°; C5-C6-C7-C8 -179°; C7-C8-C9-C10 180°; C9-C10-C11-N12 -179° | 0.22
3: C1-C2-C4-C5 -168°; C2-C4-C5-C6 128°; C5-C6-C7-C8 180°; C7-C8-C9-C10 -180°; C9-C10-C11-N12 177° | 0.33
4: C1-C2-C4-C5 59°; C2-C4-C5-C6 105°; C5-C6-C7-C8 179°; C7-C8-C9-C10 -180°; C9-C10-C11-N12 178° | 0.66
5: C1-C2-C4-C5 -82°; C2-C4-C5-C6 -22°; C5-C6-C7-C8 179°; C7-C8-C9-C10 180°; C9-C10-C11-N12 175° | 0.88

CC(=O)C/C=C/C=C\C=C\C(N)=O

1: C1-C2-C4-C5 85°; C2-C4-C5-C6 -114°; C5-C6-C7-C8 180°; C7-C8-C9-C10 -180°; C9-C10-C11-N12 -179° | 0.00
2: C1-C2-C4-C5 -165°; C2-C4-C5-C6 130°; C5-C6-C7-C8 -180°; C7-C8-C9-C10 -180°; C9-C10-C11-N12 -180° | 0.01
3: C1-C2-C4-C5 176°; C2-C4-C5-C6 119°; C5-C6-C7-C8 45°; C7-C8-C9-C10 -170°; C9-C10-C11-N12 -9°; hydrogen bond N12-H···O3 2.17 Å | 0.37
4: C1-C2-C4-C5 46°; C2-C4-C5-C6 111°; C5-C6-C7-C8 180°; C7-C8-C9-C10 -180°; C9-C10-C11-N12 -179° | 0.91
5: C1-C2-C4-C5 87°; C2-C4-C5-C6 -117°; C5-C6-C7-C8 179°; C7-C8-C9-C10 178°; C9-C10-C11-N12 -21° | 2.01

N#Cc1ccc(/C=C/C=N/Br)cc1

1: C5-C6-C7-C8 0°; C7-C8-C9-N10 180° | 0.00
2: C5-C6-C7-C8 10°; C7-C8-C9-N10 9° | 2.86

N#Cc1ccc(/C=C\C=N/Br)cc1

1: C5-C6-C7-C8 -143°; C7-C8-C9-N10 -167° | 0.00
2: C5-C6-C7-C8 35°; C7-C8-C9-N10 60° | 3.80

CC(C)(C)[C@@H]1CSC[C@@H]([N+](=O)[O-])C1

1: C1-C2-C5-C6 -155°; C8-C9-N10-O11 48°; C2 on C5 axial; N10 on C9 equatorial | 0.00
2: C1-C2-C5-C6 74°; C8-C9-N10-O11 62° | 0.33
3: C1-C2-C5-C6 174°; C8-C9-N10-O11 48° | 0.73
4: C1-C2-C5-C6 177°; C8-C9-N10-O11 17° | 1.60